**Computed geometry of C[C@H](CC(=O)O)OC(=O)CCF, C7H11FO4 (gas phase, Å, at the energy minimum)**

23
C[C@H](CC(=O)O)OC(=O)CCF
O -0.241 0.169 0.127
C 1.091 2.047 -0.617
H 0.296 2.750 -0.369
C 0.258 -1.206 3.431
H -0.677 -2.113 1.741
H 1.662 2.448 -1.454
F 0.399 0.070 3.961
C 0.511 0.700 -0.986
H -1.353 -0.546 2.170
H -1.334 1.402 -1.853
C -0.478 0.785 -2.126
H 1.756 1.946 0.236
H 1.252 -1.635 3.331
C -0.963 -0.572 -2.559
H -2.334 -1.388 -3.524
C 0.473 -0.493 1.051
H -0.006 1.255 -2.990
O -2.112 -0.487 -3.259
C -0.426 -1.110 2.093
H 1.300 -0.011 -1.222
H -0.336 -1.789 4.133
O -0.407 -1.616 -2.346
O 1.670 -0.605 1.031

Rotational constants (GHz): 1.674, 0.446, 0.397